Enthalpies of homolysis (computed, isolated molecules, 298.15 K, from a machine-learned potential, ±0.4 kcal/mol)

**C#CC[Si](C)(C)C**

bond	radicals formed	enthalpy of homolysis (kcal/mol)
C-Si	C#C[CH2] + C[Si](C)C	82.3
C-H	C#C[CH][Si](C)(C)C + [H] (hydrogen atom)	88.7
C-Si	C#CC[Si](C)C + [CH3] (methyl radical)	93.1
C-H	C#CC[Si]([CH2])(C)C + [H] (hydrogen atom)	101.2
C-C	[C]#C + [CH2][Si](C)(C)C	125.4
C-H	[C]#CC[Si](C)(C)C + [H] (hydrogen atom)	130.6

**C#CCc1cccs1 (2-propargylthiophene)**

bond	radicals formed	enthalpy of homolysis (kcal/mol)
C-H	C#C[CH]c1cccs1 + [H] (hydrogen atom)	76.8
C-C	C#C[CH2] + [c]1cccs1	95.0
C-C	[C]#C + [CH2]c1cccs1	108.4
C-H	C#CCc1c[c]cs1 + [H] (hydrogen atom)	115.4
C-H	C#CCc1[c]ccs1 + [H] (hydrogen atom)	115.5
C-H	C#CCc1cc[c]s1 + [H] (hydrogen atom)	117.6
C-H	[C]#CCc1cccs1 + [H] (hydrogen atom)	133.5

**C=C(C)CC#CBr**

bond	radicals formed	enthalpy of homolysis (kcal/mol)
C-H	C=C(C)[CH]C#CBr + [H] (hydrogen atom)	79.8
C-C	C=[C]C + [CH2]C#CBr	87.1
C-H	[CH2]C(=C)CC#CBr + [H] (hydrogen atom)	89.3
C-Br	[C]#CCC(=C)C + [Br] (bromine atom)	95.7
C-C	C=[C]CC#CBr + [CH3] (methyl radical)	101.0
C-C	[CH2]C(=C)C + [C]#CBr	111.0
C-H	[CH]=C(C)CC#CBr + [H] (hydrogen atom)	112.5

**C=CCC#CCC#N**

bond	radicals formed	enthalpy of homolysis (kcal/mol)
C-H	C=C[CH]C#CCC#N + [H] (hydrogen atom)	79.1
C-H	C=CCC#C[CH]C#N + [H] (hydrogen atom)	83.9
C-C	[CH]=C (vinyl radical) + [CH2]C#CCC#N	89.8
C-C	[CH2]C#CCC=C + [C]#N	105.7
C-H	C=[C]CC#CCC#N + [H] (hydrogen atom)	109.3
C-C	[CH2]C=C (allyl radical) + [C]#CCC#N	111.5
C-H	[CH]=CCC#CCC#N + [H] (hydrogen atom)	112.1
C-C	[C]#CCC=C + [CH2]C#N	114.3